## Geometry and vibrations (calculated, isolated molecules, Å, at the energy minimum)

### CC(=O)[C@H](c1nnncc1/C=N\O)[C@@H]1CCNC1, C11H15N5O2

33
C11H15N5O2
N -0.5391 -3.0760 1.4290
N -0.6909 -3.8652 0.3830
C -0.6879 -1.9669 -1.0698
H -0.0874 2.7982 0.3000
C 0.6277 2.4144 1.0284
H -1.3661 -0.3918 -2.4483
C -0.8478 -1.3406 -2.3936
O 0.2396 -2.9873 -3.4285
H 2.0702 -0.5519 0.3694
C 0.5541 0.8672 1.1112
C -1.8164 0.8625 0.1429
H 2.5644 0.4190 1.7666
C 2.0615 2.7166 0.5724
H 0.2375 0.5224 2.0916
H -0.8964 -4.0385 -1.6445
H 0.5150 -3.1399 -4.3356
H 3.4510 1.4287 -0.2520
N -0.4407 -1.7747 -3.5270
H 0.4073 2.8838 1.9853
N 2.4545 1.4750 -0.0886
C -2.4212 0.9789 1.5135
H -0.0116 0.6102 -0.9344
O -2.4229 1.1611 -0.8631
C 1.9974 0.4345 0.8261
H 2.6897 2.9361 1.4457
H -1.9572 1.8157 2.0373
C -0.5027 -1.1965 0.0796
C -0.3899 0.3096 0.0428
H -2.2196 0.0811 2.0977
H 2.1196 3.5591 -0.1133
N -0.4400 -1.7661 1.2891
C -0.7629 -3.3338 -0.8395
H -3.4885 1.1553 1.4264

Frequencies (harmonic, cm-1): 23, 50, 55, 60, 74, 88, 113, 130, 143, 170, 202, 222, 250, 282, 292, 332, 371, 407, 453, 479, 486, 508, 538, 578, 612, 624, 675, 695, 758, 789, 831, 847, 872, 890, 901, 926, 932, 946, 951, 964, 974, 986, 993, 1023, 1038, 1057, 1094, 1114, 1130, 1148, 1170, 1218, 1225, 1240, 1261, 1266, 1268, 1293, 1301, 1323, 1332, 1345, 1353, 1387, 1397, 1401, 1404, 1413, 1443, 1475, 1483, 1500, 1515, 1532, 1557, 1593, 1688, 1760, 2969, 2969, 3045, 3056, 3084, 3090, 3100, 3110, 3117, 3126, 3165, 3186, 3235, 3543, 3836
Zero-point energy: 698.9 kJ/mol
Entropy at 298.15 K (vibrations below 60 cm^-1 counted as 60): 557.1 J/(mol K)
Rotational constants (GHz): 0.559, 0.307, 0.291

### CC(=O)[C@]1(Br)C[C@H](F)[C@@]1(S)N(C)C, C8H13BrFNOS

26
C8H13BrFNOS
H -0.4087 1.7199 -2.2974
H -0.6848 -2.0625 1.3162
H -2.2330 2.3355 -0.6864
C 1.6820 -2.9069 -0.2034
H -1.8245 2.4143 1.0358
H -1.1226 3.5861 -0.0840
H -0.5361 0.8446 2.2485
C -0.5270 0.3381 0.1406
H 1.1691 1.2591 -1.6328
C 0.3116 1.9111 -1.4919
Br 2.2747 0.3231 1.0260
F -2.2678 -0.0950 1.8724
H 0.8078 -3.5338 -0.0193
C 1.2145 -1.5580 -0.6718
H 0.6380 2.9473 -1.5598
C 0.6796 -0.6280 0.4049
C -0.0834 -1.2069 1.6164
O 1.2571 -1.2150 -1.8311
C -0.9313 0.0610 1.6048
N -0.2689 1.6986 -0.1764
H 2.2934 -3.3654 -0.9739
C -1.4309 2.5491 0.0303
S -1.7703 -0.5477 -0.9182
H 2.2376 -2.8252 0.7293
H -0.9689 -0.6160 -1.9872
H 0.4928 -1.4273 2.5084

Frequencies (harmonic, cm-1): 64, 86, 101, 122, 138, 147, 162, 178, 209, 220, 235, 246, 258, 271, 312, 329, 385, 388, 421, 468, 513, 540, 552, 588, 624, 686, 821, 834, 880, 961, 976, 1024, 1033, 1065, 1080, 1083, 1100, 1124, 1142, 1165, 1183, 1202, 1242, 1272, 1292, 1300, 1351, 1396, 1400, 1447, 1467, 1476, 1478, 1485, 1486, 1500, 1510, 1528, 1767, 2708, 2982, 2991, 3046, 3091, 3092, 3092, 3108, 3121, 3134, 3152, 3166, 3167
Zero-point energy: 533.3 kJ/mol
Entropy at 298.15 K (vibrations below 60 cm^-1 counted as 60): 508.8 J/(mol K)
Rotational constants (GHz): 0.679, 0.476, 0.434

### CC(=O)[C@]1(Br)C[C@@H](F)[C@@]1(S)N(C)C, C8H13BrFNOS

26
C8H13BrFNOS
H 0.8681 1.4545 -3.8275
Br -2.1289 0.7799 -1.0501
H 0.8596 1.2577 2.2328
H -1.3943 -2.3526 2.5823
C -0.5910 -1.6578 2.3464
H -0.1247 2.4480 -2.7215
H 0.3692 -2.1728 2.4732
N -0.7816 -1.1850 0.9848
C 0.1047 -0.1456 0.6261
S 1.9242 -0.5697 0.5903
H -1.6501 -2.9363 0.2957
H -0.6454 -0.8251 3.0429
C -0.2209 0.7462 -0.6197
H -0.5334 2.8255 0.1709
C 0.6990 1.7403 -2.7944
C 0.4295 0.5110 -1.9722
F -1.1355 1.3347 2.1152
O 0.7062 -0.6040 -2.3539
H 1.8875 -1.2545 -0.5579
H 0.1108 -2.8827 0.0727
H 1.5962 2.2270 -2.4083
H 1.1754 2.3263 0.0042
C 0.1612 1.9926 0.2103
C 0.0744 1.1501 1.4875
H -0.9477 -1.9180 -0.9707
C -0.8124 -2.2898 0.0410

Frequencies (harmonic, cm-1): 70, 86, 108, 124, 132, 140, 168, 186, 212, 218, 234, 241, 253, 281, 318, 329, 352, 370, 423, 455, 471, 547, 566, 607, 655, 728, 789, 837, 889, 930, 962, 996, 1039, 1048, 1075, 1089, 1102, 1110, 1125, 1178, 1188, 1201, 1253, 1276, 1286, 1302, 1357, 1386, 1395, 1445, 1456, 1472, 1476, 1486, 1488, 1504, 1508, 1526, 1764, 2710, 2978, 2987, 3046, 3092, 3094, 3097, 3105, 3122, 3145, 3154, 3163, 3168
Zero-point energy: 532.8 kJ/mol
Entropy at 298.15 K (vibrations below 60 cm^-1 counted as 60): 507.9 J/(mol K)
Rotational constants (GHz): 0.663, 0.526, 0.440

### CC(=O)[C@]1(Br)COCC[C@H](SC[C@H]2CCCC[C@H](NO)C2)C1, C16H28BrNO3S

50
C16H28BrNO3S
C 0.9456 1.4544 -2.7543
C -0.0524 0.0322 3.5563
C 2.2866 1.8264 -3.3826
H -1.8226 1.3785 -2.3994
H 2.1112 2.5588 -4.1671
H -3.3163 -1.9674 0.5984
C -1.5391 0.9608 -3.3641
H -2.5257 1.0509 4.0092
O 2.9041 0.6998 -3.9664
H 4.5168 -0.4880 -3.7860
C 2.2340 -0.1241 -1.1802
C -2.2552 -0.6168 1.6616
N -3.1302 -0.9684 0.5375
O -2.3550 -0.8544 -0.6755
H -0.7659 -1.8681 0.7473
H -0.3549 1.0173 3.1850
C -1.0261 -1.5271 1.7506
H 0.0773 0.0895 -1.3465
H 0.8923 0.1898 4.0805
S 1.8971 -1.2433 0.2104
Br 0.5006 2.9253 -1.5069
C -3.1241 -0.6940 2.9141
C 0.2261 -0.8922 2.3662
C -0.1916 1.4847 -3.7898
H -1.3079 -2.4161 2.3215
H 2.6119 0.8085 -0.7512
H 2.9366 2.2655 -2.6233
H -0.8993 -0.0575 5.5252
H 0.3323 0.5058 0.7223
H 0.8533 -0.6739 -2.7146
H -4.0861 -0.2290 2.6935
C 1.0134 -0.1128 1.3125
C 0.9577 0.1354 -1.9862
H -1.9559 0.4199 1.4843
C 3.3119 -0.7878 -2.0373
H -3.2048 -0.2268 4.9918
H 4.1411 -1.1058 -1.4018
H 1.7404 0.5470 1.7883
O 0.0076 1.8980 -4.9067
C -2.5316 -0.0334 4.1546
H 2.8850 -1.6875 -2.4868
H 0.8624 -1.7075 2.7253
H -2.9178 -0.2921 -1.2114
H -1.4909 -0.1239 -3.2601
H -3.3225 -1.7501 3.1257
H -2.2699 1.2208 -4.1232
C -1.1168 -0.4640 4.5364
H 4.4989 0.8914 -2.6829
H -1.0627 -1.5523 4.6348
C 3.8815 0.1038 -3.1291

Frequencies (harmonic, cm-1): 22, 24, 48, 53, 65, 71, 83, 99, 130, 134, 144, 152, 162, 168, 190, 198, 237, 239, 266, 278, 292, 309, 320, 325, 334, 348, 355, 386, 398, 443, 460, 478, 480, 484, 512, 536, 559, 578, 587, 685, 749, 771, 792, 813, 822, 846, 855, 863, 879, 879, 916, 918, 927, 946, 963, 981, 984, 996, 1016, 1032, 1036, 1061, 1067, 1078, 1094, 1100, 1113, 1124, 1136, 1144, 1155, 1172, 1191, 1192, 1225, 1230, 1233, 1240, 1252, 1256, 1278, 1287, 1302, 1308, 1310, 1312, 1329, 1337, 1353, 1354, 1369, 1379, 1382, 1389, 1394, 1398, 1399, 1400, 1406, 1410, 1415, 1423, 1467, 1479, 1480, 1486, 1488, 1489, 1492, 1494, 1496, 1497, 1506, 1511, 1512, 1773, 3002, 3006, 3009, 3014, 3019, 3024, 3026, 3028, 3030, 3033, 3039, 3042, 3046, 3046, 3062, 3071, 3074, 3080, 3081, 3084, 3086, 3102, 3104, 3122, 3128, 3165, 3440, 3837
Zero-point energy: 1139.9 kJ/mol
Entropy at 298.15 K (vibrations below 60 cm^-1 counted as 60): 680.0 J/(mol K)
Rotational constants (GHz): 0.326, 0.130, 0.116

### CC(=O)[C@]1(Br)NC[C@@H](N)CN1CCCc1cn[nH]c1, C12H20BrN5O

39
C12H20BrN5O
H -1.7753 0.3136 -0.9744
H 2.1718 1.5699 3.2124
H -2.0388 0.4039 1.5063
H 3.0821 -0.6996 3.4957
C -0.7847 -1.5960 -1.0576
C -1.7282 -0.6027 -0.3823
H -0.7712 -2.5284 -0.4873
H 0.4128 1.9125 -1.2661
C 2.3901 1.5036 2.1390
C -0.8333 2.4580 0.3935
H 3.3601 1.9567 1.9496
H 2.7151 -0.0093 0.6780
N 1.3861 2.2106 1.3536
H -2.2893 -3.4614 -4.9846
H 0.4830 3.6085 -0.8326
C 0.9899 -0.5006 1.8467
O -1.9719 2.7490 0.6451
N -1.5690 -1.5892 -4.6945
H 0.2301 -1.1924 -1.0262
H -2.7412 -1.0112 -0.3689
H -0.7665 0.0024 -3.6203
H 0.7148 -0.5483 2.9104
H 1.3606 3.1900 1.6003
C -1.1174 -1.0159 -3.5838
N -1.9163 -2.8253 -4.3061
C -0.1889 2.7569 -0.9360
C -1.1707 -1.8859 -2.4716
C -1.6980 -3.0483 -2.9892
H 3.4780 -1.6214 2.2137
C 0.0832 1.6850 1.3812
C -1.3197 -0.2725 1.0450
H -1.9239 -3.9942 -2.5288
H -0.9679 2.9956 -1.6543
Br -0.7254 2.0775 3.3380
H -1.3134 -1.1826 1.6481
H 0.9436 -1.5096 1.4361
N 0.0249 0.3177 1.1209
C 2.4037 0.0486 1.7225
N 3.3809 -0.6653 2.5284

Frequencies (harmonic, cm-1): 18, 23, 30, 43, 64, 71, 104, 112, 147, 150, 162, 171, 187, 217, 237, 257, 302, 318, 334, 346, 372, 386, 417, 449, 463, 515, 525, 550, 570, 610, 621, 646, 690, 717, 736, 773, 784, 808, 855, 872, 886, 891, 925, 949, 973, 993, 1012, 1017, 1021, 1053, 1066, 1071, 1079, 1099, 1132, 1154, 1163, 1169, 1195, 1209, 1216, 1238, 1246, 1254, 1280, 1286, 1316, 1325, 1334, 1353, 1376, 1388, 1389, 1392, 1397, 1404, 1430, 1437, 1443, 1465, 1477, 1485, 1496, 1502, 1505, 1511, 1513, 1527, 1622, 1661, 1796, 2967, 2993, 3024, 3041, 3044, 3052, 3061, 3063, 3083, 3090, 3105, 3117, 3128, 3163, 3238, 3261, 3495, 3554, 3585, 3690
Zero-point energy: 864.5 kJ/mol
Entropy at 298.15 K (vibrations below 60 cm^-1 counted as 60): 611.6 J/(mol K)
Rotational constants (GHz): 0.496, 0.156, 0.139